## Calculated electron affinities of radicals (isolated molecules, 298.15 K, ±0.02 eV)

| radical | anion | electron affinity (eV) |
| --- | --- | --- |
| [CH2]S(=O)(=O)c1ccc(N)nc1 | [CH2-]S(=O)(=O)c1ccc(N)nc1 | 2.348 |
| CS(=O)(=O)c1ccc([NH])nc1 | CS(=O)(=O)c1ccc([NH-])nc1 | 2.963 |
| Brc1cccc2c1[N]C=C2 | Brc1cccc2cc[n-]c12 | 2.763 |